Computed tautomeric equilibria (gas phase, 298.15 K, ±0.3 kcal/mol):

tautomer A: tautomer B | ΔH (A to B) (kcal/mol) | ΔG (A to B) (kcal/mol) | B at equilibrium (%)
N=c1ncnc[nH]1: Nc1ncncn1 | -16.1 | -16.1 | >99
N=c1nc[nH]cn1: Nc1ncncn1 | -23.5 | -23.0 | >99
COC(C(=O)O)=C(O)O: COC(C(=O)O)C(=O)O | -8.8 | -9.0 | >99
[O-][N+](O)=CCCCCS: O=[N+]([O-])CCCCCS | -11.7 | -11.8 | >99
CCc1nn[nH]n1: CCc1nnn[nH]1 | 1.6 | 1.5 | 8